Computed positions (Å), relaxed molecules. Atoms in the order of the SMILES, hydrogens last

**FC(F)C/N=C\c1ccco1**

18
FC(F)C/N=C\c1ccco1
F -2.301 -3.114 -0.234
C -1.291 -2.697 -1.046
F -1.839 -2.428 -2.256
C -0.674 -1.451 -0.467
N 0.530 -1.137 -1.201
C 1.162 -0.064 -0.920
C 0.855 0.953 0.070
C -0.102 1.174 1.024
C 0.224 2.412 1.648
C 1.352 2.855 1.036
O 1.751 1.989 0.080
H -0.580 -3.511 -1.169
H -1.418 -0.651 -0.526
H -0.452 -1.641 0.588
H 2.065 0.138 -1.489
H -0.935 0.540 1.262
H -0.308 2.904 2.442
H 1.961 3.730 1.162

Double bond: N5=C6
Aromatic bonds: C7:C8, C7:O11, C8:C9, C9:C10, C10:O11

Angles: F1–C2–F3 107°, F1–C2–C4 109°, F3–C2–C4 110°, C2–C4–N5 109°, C4–N5–C6 119°, N5–C6–C7 129°, C6–C7–C8 137°, C6–C7–O11 113°, C8–C7–O11 109°, C7–C8–C9 107°, C8–C9–C10 106°, C9–C10–O11 111°, C7–O11–C10 107°

**CN(C)CC(=O)O/N=C\c1ccc(C#N)cc1**

30
CN(C)CC(=O)O/N=C\c1ccc(C#N)cc1
C -0.737 -2.206 1.449
N -0.679 -0.898 2.083
C -1.867 -0.677 2.893
C 0.508 -0.785 2.907
C 1.803 -0.758 2.121
O 2.847 -1.186 2.505
O 1.591 -0.137 0.923
N 2.757 -0.019 0.147
C 2.478 0.440 -1.017
C 1.220 0.827 -1.672
C -0.065 0.732 -1.117
C -1.169 1.123 -1.860
C -1.015 1.616 -3.156
C -2.166 2.017 -3.912
N -3.097 2.339 -4.521
C 0.258 1.717 -3.719
C 1.357 1.323 -2.976
H 0.136 -2.353 0.816
H -0.775 -3.021 2.187
H -1.625 -2.265 0.824
H -1.833 0.319 3.330
H -1.963 -1.412 3.704
H -2.750 -0.747 2.262
H 0.463 0.156 3.460
H 0.605 -1.597 3.639
H 3.373 0.552 -1.619
H -0.213 0.356 -0.116
H -2.159 1.049 -1.433
H 0.376 2.098 -4.722
H 2.345 1.399 -3.411

Double bonds: C5=O6, N8=C9
Triple bond: C14#N15
Aromatic bonds: C10:C11, C10:C17, C11:C12, C12:C13, C13:C16, C16:C17

Angles: C1–N2–C3 110°, C1–N2–C4 111°, C3–N2–C4 110°, N2–C4–C5 114°, C4–C5–O6 125°, C4–C5–O7 109°, O6–C5–O7 126°, C5–O7–N8 113°, O7–N8–C9 111°, N8–C9–C10 133°, C9–C10–C11 126°, C9–C10–C17 115°, C11–C10–C17 119°, C10–C11–C12 120°, C11–C12–C13 121°, C12–C13–C14 120°, C12–C13–C16 120°, C14–C13–C16 120°, C13–C14–N15 180°, C13–C16–C17 119°, C10–C17–C16 122°